Conformers (calculated, gas phase, atoms numbered as in the SMILES, hydrogens last, machine-learned potential, ±0.1 kcal/mol)

**NC/C(O)=C/c1ccc(Cl)cc1**

conformer: shape, ΔE (kcal/mol)
- 1: H13-N1-C2-C3 -160°; N1-C2-C3-O4 37°; C2-C3-O4-H17 -16°; C3-C5-C6-C7 -178°; hydrogen bond O4-H···N1 2.01 Å, 0.00
- 2: H13-N1-C2-C3 57°; N1-C2-C3-O4 62°; C2-C3-O4-H17 -171°; C3-C5-C6-C7 -138°, 3.31
- 3: H13-N1-C2-C3 59°; N1-C2-C3-O4 -61°; C2-C3-O4-H17 -175°; C3-C5-C6-C7 -137°, 3.37

**NC/C(O)=C\c1ccc(Cl)cc1**

- 1: H13-N1-C2-C3 83°; N1-C2-C3-O4 32°; C2-C3-O4-H17 -14°; C3-C5-C6-C7 144°; hydrogen bond O4-H···N1 1.97 Å, 0.00
- 2: H13-N1-C2-C3 -80°; N1-C2-C3-O4 -40°; C2-C3-O4-H17 19°; C3-C5-C6-C7 128°; hydrogen bond O4-H···N1 2.04 Å, 1.37
- 3: H13-N1-C2-C3 -174°; N1-C2-C3-O4 79°; C2-C3-O4-H17 -176°; C3-C5-C6-C7 -144°, 2.79

**NC/C(O)=C/c1ccccc1**

- 1: H12-N1-C2-C3 -161°; N1-C2-C3-O4 38°; C2-C3-O4-H16 -17°; C3-C5-C6-C7 -177°; hydrogen bond O4-H···N1 2.02 Å, 0.00
- 2: H12-N1-C2-C3 -57°; N1-C2-C3-O4 -61°; C2-C3-O4-H16 172°; C3-C5-C6-C7 -43°, 2.51
- 3: H12-N1-C2-C3 58°; N1-C2-C3-O4 -61°; C2-C3-O4-H16 -175°; C3-C5-C6-C7 -136°, 2.57
- 4: H12-N1-C2-C3 71°; N1-C2-C3-O4 -172°; C2-C3-O4-H16 -172°; C3-C5-C6-C7 -138°, 3.24

**NC/C(O)=C\c1ccccc1**

- 1: H12-N1-C2-C3 -159°; N1-C2-C3-O4 34°; C2-C3-O4-H16 -15°; C3-C5-C6-C7 -39°; hydrogen bond O4-H···N1 1.98 Å, 0.00
- 2: H12-N1-C2-C3 -78°; N1-C2-C3-O4 -41°; C2-C3-O4-H16 19°; C3-C5-C6-C7 -54°; hydrogen bond O4-H···N1 2.05 Å, 1.31
- 3: H12-N1-C2-C3 175°; N1-C2-C3-O4 -78°; C2-C3-O4-H16 175°; C3-C5-C6-C7 -38°, 2.88

**NC/C(O)=C\c1cccs1**

- 1: H11-N1-C2-C3 158°; N1-C2-C3-O4 -32°; C2-C3-O4-H15 14°; C3-C5-C6-C7 37°; hydrogen bond O4-H···N1 1.97 Å, 0.00
- 2: H11-N1-C2-C3 -81°; N1-C2-C3-O4 -39°; C2-C3-O4-H15 18°; C3-C5-C6-C7 -62°; hydrogen bond O4-H···N1 2.03 Å, 1.40
- 3: H11-N1-C2-C3 57°; N1-C2-C3-O4 -69°; C2-C3-O4-H15 177°; C3-C5-C6-C7 -46°, 3.32

**NC/C(O)=C\c1ccncc1**

- 1: H12-N1-C2-C3 157°; N1-C2-C3-O4 -30°; C2-C3-O4-H16 13°; C3-C5-C6-C7 36°; hydrogen bond O4-H···N1 1.95 Å, 0.00
- 2: H12-N1-C2-C3 -81°; N1-C2-C3-O4 -40°; C2-C3-O4-H16 18°; C3-C5-C6-C7 -51°; hydrogen bond O4-H···N1 2.03 Å, 1.52
- 3: H12-N1-C2-C3 175°; N1-C2-C3-O4 -80°; C2-C3-O4-H16 176°; C3-C5-C6-C7 -36°, 3.14
- 4: H12-N1-C2-C3 54°; N1-C2-C3-O4 -52°; C2-C3-O4-H16 -180°; C3-C5-C6-C7 -141°, 3.58